Heats of reaction (computed, gas phase, 298.15 K, from a machine-learned potential, ±0.6 kcal/mol)

| reaction | type | reaction enthalpy (kcal/mol) |
| --- | --- | --- |
| FC1CCCCCC1 + ClCl -> FC1CCCC(Cl)CC1 + Cl | chlorination of a saturated carbon | -32.5 |
| FC1CCCCCC1 + ClCl -> FC1CCCCC(Cl)C1 + Cl | chlorination of a saturated carbon | -31.1 |
| FC1CCCCCC1OCc1ccnnn1 + ClCl -> FC1CC(Cl)CCCC1OCc1ccnnn1 + Cl | chlorination of a saturated carbon | -28.1 |
| FC1CCCCCC1OCc1ccnnn1 + C -> COC1CCCCCC1F + Cc1ccnnn1 | exchange of groups with methane | 5.4 |
| FC1CCCNC1 + ClCl -> FC1CNCC(Cl)C1 + Cl | chlorination of a saturated carbon | -30.9 |
| FC1CCCNC1 + ClCl -> FC1CCC(Cl)NC1 + Cl | chlorination of a saturated carbon | -36.0 |
| FC1CCCOCC1Cl -> FC1=CCOCCC1 + Cl | loss of hydrogen chloride | 14.4 |
| FC1CCCOCC1Cl -> FC1C=COCCC1 + Cl | loss of hydrogen chloride | 11.5 |
| FC1CCCSC1 + ClCl -> FC1CCC(Cl)SC1 + Cl | chlorination of a saturated carbon | -29.3 |
| FC1CCCSC1 + OO -> O=S1CCCC(F)C1 + O | oxidation of the sulfur atom with hydrogen peroxide | -51.2 |
| FC1CCCSCC1 + ClCl -> FC1CCCSC(Cl)C1 + Cl | chlorination of a saturated carbon | -28.6 |
| FC1CCCSCC1 + ClCl -> FC1(Cl)CCCSCC1 + Cl | chlorination of a saturated carbon | -33.1 |